Conformers, calculated (isolated molecules, atoms numbered as in the SMILES, hydrogens last, ±0.004 eV)

NC(=O)[C@@H](CO)[C@@H]1CSCS1

| conformer | shape | ΔE (eV) |
| --- | --- | --- |
| 1 | H12-N1-C2-O3 -10°; N1-C2-C4-C5 135°; C2-C4-C5-O6 70°; C4-C5-O6-H17 -54°; C2-C4-C7-C8 -176°; hydrogen bond O6-H···O3 2.01 Å | 0.000 |
| 2 | H12-N1-C2-O3 -8°; N1-C2-C4-C5 162°; C2-C4-C5-O6 -54°; C4-C5-O6-H17 68°; C2-C4-C7-C8 -163°; hydrogen bond O6-H···O3 2.07 Å | 0.038 |
| 3 | H12-N1-C2-O3 172°; N1-C2-C4-C5 47°; C2-C4-C5-O6 -71°; C4-C5-O6-H17 -80°; C2-C4-C7-C8 -69°; hydrogen bond N1-H···O6 2.00 Å | 0.058 |
| 4 | H12-N1-C2-O3 -1°; N1-C2-C4-C5 -171°; C2-C4-C5-O6 -63°; C4-C5-O6-H17 63°; C2-C4-C7-C8 -159°; hydrogen bond O6-H···O3 1.96 Å | 0.089 |
| 5 | H12-N1-C2-O3 172°; N1-C2-C4-C5 49°; C2-C4-C5-O6 -74°; C4-C5-O6-H17 -77°; C2-C4-C7-C8 -75°; hydrogen bond N1-H···O6 2.05 Å | 0.106 |

NC(=O)[C@@H](CO)[C@H]1CSCS1

| conformer | shape | ΔE (eV) |
| --- | --- | --- |
| 1 | H12-N1-C2-O3 -168°; N1-C2-C4-C5 167°; C2-C4-C5-O6 64°; C4-C5-O6-H17 -64°; C2-C4-C7-C8 -43°; hydrogen bond O6-H···O3 2.02 Å | 0.000 |
| 2 | H12-N1-C2-O3 -161°; N1-C2-C4-C5 154°; C2-C4-C5-O6 -54°; C4-C5-O6-H17 69°; C2-C4-C7-C8 -45°; hydrogen bond O6-H···O3 2.19 Å | 0.068 |
| 3 | H12-N1-C2-O3 160°; N1-C2-C4-C5 74°; C2-C4-C5-O6 -72°; C4-C5-O6-H17 -177°; C2-C4-C7-C8 63°; hydrogen bond N1-H···O6 2.19 Å | 0.110 |
| 4 | H12-N1-C2-O3 169°; N1-C2-C4-C5 138°; C2-C4-C5-O6 -51°; C4-C5-O6-H17 77°; C2-C4-C7-C8 61° | 0.142 |
| 5 | H12-N1-C2-O3 158°; N1-C2-C4-C5 80°; C2-C4-C5-O6 -66°; C4-C5-O6-H17 -179°; C2-C4-C7-C8 63°; hydrogen bond N1-H···O6 2.25 Å | 0.147 |

NC(=O)[C@@H](CO)CCOc1nnsn1

| conformer | shape | ΔE (eV) |
| --- | --- | --- |
| 1 | H15-N1-C2-O3 -2°; N1-C2-C4-C5 137°; C2-C4-C5-O6 66°; C4-C5-O6-H20 -52°; C2-C4-C7-C8 52°; hydrogen bond O6-H···O3 1.98 Å | 0.000 |
| 2 | H15-N1-C2-O3 2°; N1-C2-C4-C5 178°; C2-C4-C5-O6 -60°; C4-C5-O6-H20 65°; C2-C4-C7-C8 112°; hydrogen bond O6-H···O3 2.06 Å | 0.055 |
| 3 | H15-N1-C2-O3 3°; N1-C2-C4-C5 -31°; C2-C4-C5-O6 70°; C4-C5-O6-H20 80°; C2-C4-C7-C8 178°; hydrogen bond N1-H···O6 2.04 Å | 0.057 |
| 4 | H15-N1-C2-O3 -179°; N1-C2-C4-C5 35°; C2-C4-C5-O6 -69°; C4-C5-O6-H20 -72°; C2-C4-C7-C8 -63°; hydrogen bond N1-H···O6 2.00 Å | 0.080 |
| 5 | H15-N1-C2-O3 -155°; N1-C2-C4-C5 80°; C2-C4-C5-O6 -67°; C4-C5-O6-H20 59°; C2-C4-C7-C8 64° | 0.106 |

NC(=O)[C@@H](CO)c1nnco1

| conformer | shape | ΔE (eV) |
| --- | --- | --- |
| 1 | H12-N1-C2-O3 -1°; N1-C2-C4-C5 -36°; C2-C4-C5-O6 65°; C4-C5-O6-H17 65°; C2-C4-C7-N8 -112°; hydrogen bond N1-H···O6 1.99 Å; hydrogen bond O6-H···N8 2.06 Å | 0.000 |
| 2 | H12-N1-C2-O3 -3°; N1-C2-C4-C5 -131°; C2-C4-C5-O6 -68°; C4-C5-O6-H17 50°; C2-C4-C7-N8 -7°; hydrogen bond N1-H···N8 1.97 Å; hydrogen bond O6-H···O3 1.92 Å | 0.009 |
| 3 | H12-N1-C2-O3 -162°; N1-C2-C4-C5 -170°; C2-C4-C5-O6 61°; C4-C5-O6-H17 -72°; C2-C4-C7-N8 34°; hydrogen bond N1-H···N8 2.04 Å; hydrogen bond O6-H···O3 2.20 Å | 0.028 |
| 4 | H12-N1-C2-O3 180°; N1-C2-C4-C5 -169°; C2-C4-C5-O6 -65°; C4-C5-O6-H17 64°; C2-C4-C7-N8 80°; hydrogen bond O6-H···O3 2.04 Å | 0.037 |
| 5 | H12-N1-C2-O3 166°; N1-C2-C4-C5 59°; C2-C4-C5-O6 -72°; C4-C5-O6-H17 178°; C2-C4-C7-N8 -108°; hydrogen bond N1-H···O6 2.05 Å | 0.164 |